Computed proton affinities (gas phase, 298.15 K, ±2 kJ/mol)

**CC(=O)NN1CCC(CN)C1**

{"ion_formed": "CC(=O)NN1CCC(C[NH3+])C1", "atom": "N", "proton_affinity_kj_per_mol": 1005}
{"ion_formed": "CC(=O)N[NH+]1CCC(CN)C1", "atom": "N", "proton_affinity_kj_per_mol": 985}
{"ion_formed": "CC(=[OH+])NN1CCC(CN)C1", "atom": "O", "proton_affinity_kj_per_mol": 955}

**O=Cc1ccc2cc(Cl)oc2c1**

{"ion_formed": "[OH+]=Cc1ccc2cc(Cl)oc2c1", "atom": "O", "proton_affinity_kj_per_mol": 860}

**CSc1cc(C2CC2)cc(C(F)(F)F)n1**

{"ion_formed": "CSc1cc(C2CC2)cc(C(F)(F)F)[nH+]1", "atom": "N", "proton_affinity_kj_per_mol": 923}
{"ion_formed": "C[SH+]c1cc(C2CC2)cc(C(F)(F)F)n1", "atom": "S", "proton_affinity_kj_per_mol": 824}

**Nc1ccc2ccc(F)cc2n1**

{"ion_formed": "Nc1ccc2ccc(F)cc2[nH+]1", "atom": "N", "proton_affinity_kj_per_mol": 957}
{"ion_formed": "[NH3+]c1ccc2ccc(F)cc2n1", "atom": "N", "proton_affinity_kj_per_mol": 869}

**CS(=O)(=O)c1ccc2ccc(C#N)cc2n1**

{"ion_formed": "CS(=O)(=O)c1ccc2ccc(C#N)cc2[nH+]1", "atom": "N", "proton_affinity_kj_per_mol": 887}
{"ion_formed": "CS(=O)(=[OH+])c1ccc2ccc(C#N)cc2n1", "atom": "O", "proton_affinity_kj_per_mol": 827}
{"ion_formed": "CS(=O)(=O)c1ccc2ccc(C#[NH+])cc2n1", "atom": "N", "proton_affinity_kj_per_mol": 797}

**C=CC=C(C(=O)C#CC)c1ccc([N+](=O)[O-])cc1**

{"ion_formed": "C=CC=C(C(=[OH+])C#CC)c1ccc([N+](=O)[O-])cc1", "atom": "O", "proton_affinity_kj_per_mol": 878}

**C=CCCOP(C)(=O)OC**

{"ion_formed": "C=CCCOP(C)(=[OH+])OC", "atom": "O", "proton_affinity_kj_per_mol": 919}
{"ion_formed": "C=CCCOP(C)(=O)[OH+]C", "atom": "O", "proton_affinity_kj_per_mol": 819}
{"ion_formed": "C=CCC[OH+]P(C)(=O)OC", "atom": "O", "proton_affinity_kj_per_mol": 806}

**CN(C)C1CCC([N+](=O)[O-])C1**

{"ion_formed": "C[NH+](C)C1CCC([N+](=O)[O-])C1", "atom": "N", "proton_affinity_kj_per_mol": 973}